Enthalpies of isomers (calculated, gas phase, 298.15 K)

**C8H9NO (±0.8 kJ/mol)**

isomer: enthalpy above the lowest of these (kJ/mol)
OC/C=C\c1ccncc1: 9.2
OC/C=C/c1ccncc1: 0.0

**C13H13ClO2 (±3 kJ/mol)**

C=C[C@@H](O/C=C\c1ccc(Cl)cc1)[C@H]1CO1: 200.9
C=CO[C@@H](/C=C/c1ccc(Cl)cc1)C(C)=O: 75.2
C=C[C@@H](O/C=C/C(C)=O)c1ccc(Cl)cc1: 74.2
CC(=O)C/C=C\[C@@H](C=O)c1ccc(Cl)cc1: 19.5
C=C(C)CC(=O)C(=O)Cc1ccc(Cl)cc1: 7.6
CC(=O)C[C@@H](C=O)/C=C/c1ccc(Cl)cc1: 0.0

**C6H12N2 (±0.8 kJ/mol)**

NC/C=N\CC1CC1: 18.5
NC/C=N/CC1CC1: 0.0

**C8H11NO2 (±0.9 kJ/mol)**

NC(=O)[C@@H](C=O)/C=C/C1CC1: 5.7
NC(=O)[C@@H](C=O)/C=C\C1CC1: 0.0

**C7H7ClS (±1.7 kJ/mol)**

ClC/C=C/c1cccs1: 52.3
CSc1ccc(Cl)cc1: 0.0

**C15H18S (±1.1 kJ/mol)**

C=C[C@@H](S/C=C\Cc1ccccc1)C(=C)C: 1.3
C=C[C@@H](S/C=C/Cc1ccccc1)C(=C)C: 0.0

**C3H5BrS (±0.6 kJ/mol)**

CS/C=C/Br: 5.1
CS/C=C\Br: 0.0

**C14H28N4OS (±1.3 kJ/mol)**

NCC(=O)N[C@@H]1CC[C@H](CS[C@H]2CCCCCNC2)N1: 4.5
NCC(=O)N[C@@H]1CC[C@H](CS[C@@H]2CCCCCNC2)N1: 3.6
NCC(=O)N[C@@H]1CC[C@@H](CS[C@@H]2CCCCCNC2)N1: 2.9
NCC(=O)N[C@@H]1CC[C@@H](CS[C@H]2CCCCCNC2)N1: 0.0